Bond dissociation enthalpies, calculated (isolated molecules, 298.15 K, some bonds left out, ±0.02 eV)

COCNC(=O)CCO

bond: radicals formed, bond dissociation enthalpy (eV)
C-O: C[O] (methoxy radical) + [CH2]NC(=O)CCO, 3.594
C-O: [CH3] (methyl radical) + [O]CNC(=O)CCO, 3.677
C-C: [CH2]C(=O)NCOC + [CH2]O, 3.732
C-C: COCN[C]=O + [CH2]CO, 3.934
C-H: COCNC(=O)C[CH]O + [H] (hydrogen atom), 4.073
C-H: CO[CH]NC(=O)CCO + [H] (hydrogen atom), 4.116
C-H: COCNC(=O)[CH]CO + [H] (hydrogen atom), 4.175
C-H: [CH2]OCNC(=O)CCO + [H] (hydrogen atom), 4.207
C-O: [CH2]CC(=O)NCOC + [OH] (hydroxyl radical), 4.217
C-N: [CH2]OC + [NH]C(=O)CCO, 4.224
C-N: COC[NH] + O=[C]CCO, 4.287
O-H: COCNC(=O)CC[O] + [H] (hydrogen atom), 4.682
N-H: COC[N]C(=O)CCO + [H] (hydrogen atom), 4.751

COCNC(=O)CN(C)C

C-N: [CH2]C(=O)NCOC + C[N]C, 3.394
C-N: C[N]CC(=O)NCOC + [CH3] (methyl radical), 3.400
C-C: COCN[C]=O + [CH2]N(C)C, 3.540
C-O: C[O] (methoxy radical) + [CH2]NC(=O)CN(C)C, 3.572
C-O: [CH3] (methyl radical) + CN(C)CC(=O)NC[O], 3.658
C-H: COCNC(=O)[CH]N(C)C + [H] (hydrogen atom), 3.883
C-H: [CH2]N(C)CC(=O)NCOC + [H] (hydrogen atom), 4.087
C-H: CO[CH]NC(=O)CN(C)C + [H] (hydrogen atom), 4.107
C-H: [CH2]OCNC(=O)CN(C)C + [H] (hydrogen atom), 4.200
C-N: COC[NH] + CN(C)C[C]=O, 4.282
C-N: [CH2]OC + CN(C)CC([NH])=O, 4.342
N-H: COC[N]C(=O)CN(C)C + [H] (hydrogen atom), 4.862

COCNC(=O)CNC(C)=O

C-O: C[O] (methoxy radical) + [CH2]NC(=O)CNC(C)=O, 3.549
C-C: COCN[C]=O + [CH2]NC(C)=O, 3.602
C-O: [CH3] (methyl radical) + CC(=O)NCC(=O)NC[O], 3.650
C-H: COCNC(=O)[CH]NC(C)=O + [H] (hydrogen atom), 3.680
C-C: COCNC(=O)CN[C]=O + [CH3] (methyl radical), 3.941
C-N: [CH2]C(=O)NCOC + CC([NH])=O, 4.072
C-H: CO[CH]NC(=O)CNC(C)=O + [H] (hydrogen atom), 4.101
C-N: COCNC(=O)C[NH] + C[C]=O (acetyl radical), 4.164
C-H: [CH2]OCNC(=O)CNC(C)=O + [H] (hydrogen atom), 4.203
C-N: [CH2]OC + CC(=O)NCC([NH])=O, 4.249
C-H: [CH2]C(=O)NCC(=O)NCOC + [H] (hydrogen atom), 4.274
C-N: COC[NH] + CC(=O)NC[C]=O, 4.349
N-H: COCNC(=O)C[N]C(C)=O + [H] (hydrogen atom), 4.708
N-H: COC[N]C(=O)CNC(C)=O + [H] (hydrogen atom), 4.785

COCNC(=O)CN[N+](=O)[O-]

N-N: COCNC(=O)C[NH] + O=[N+][O-], 2.119
C-C: COCN[C]=O + [CH2]N[N+](=O)[O-], 3.568
C-O: C[O] (methoxy radical) + [CH2]NC(=O)CN[N+](=O)[O-], 3.634
C-O: [CH3] (methyl radical) + [O]CNC(=O)CN[N+](=O)[O-], 3.712
C-H: COCNC(=O)[CH]N[N+](=O)[O-] + [H] (hydrogen atom), 3.780
C-N: [CH2]C(=O)NCOC + [NH][N+](=O)[O-], 3.806
C-H: CO[CH]NC(=O)CN[N+](=O)[O-] + [H] (hydrogen atom), 4.147
C-H: [CH2]OCNC(=O)CN[N+](=O)[O-] + [H] (hydrogen atom), 4.246
C-N: [CH2]OC + [NH]C(=O)CN[N+](=O)[O-], 4.271
C-N: COC[NH] + O=[C]CN[N+](=O)[O-], 4.342
N-H: COCNC(=O)C[N][N+](=O)[O-] + [H] (hydrogen atom), 4.490
N-H: COC[N]C(=O)CN[N+](=O)[O-] + [H] (hydrogen atom), 4.809

COCNC(=O)COC

C-O: C[O] (methoxy radical) + [CH2]NC(=O)COC, 3.569
C-O: [CH2]C(=O)NCOC + C[O] (methoxy radical), 3.595
C-O: COCNC(=O)C[O] + [CH3] (methyl radical), 3.635
C-O: [CH3] (methyl radical) + COCC(=O)NC[O], 3.666
C-C: COCN[C]=O + [CH2]OC, 3.695
C-H: CO[CH]C(=O)NCOC + [H] (hydrogen atom), 3.856
C-H: CO[CH]NC(=O)COC + [H] (hydrogen atom), 4.103
C-H: [CH2]OCC(=O)NCOC + [H] (hydrogen atom), 4.214
C-H: [CH2]OCNC(=O)COC + [H] (hydrogen atom), 4.226
C-N: COC[NH] + COC[C]=O, 4.318
C-N: [CH2]OC + COCC([NH])=O, 4.320
N-H: COC[N]C(=O)COC + [H] (hydrogen atom), 4.877

COCNC(=O)COOC

O-O: COCNC(=O)C[O] + C[O] (methoxy radical), 1.669
C-O: [CH2]C(=O)NCOC + CO[O], 2.860
C-O: COCNC(=O)CO[O] + [CH3] (methyl radical), 3.027
C-O: C[O] (methoxy radical) + [CH2]NC(=O)COOC, 3.581
C-O: [CH3] (methyl radical) + COOCC(=O)NC[O], 3.679
C-H: CO[CH]NC(=O)COOC + [H] (hydrogen atom), 4.118
C-H: [CH2]OCNC(=O)COOC + [H] (hydrogen atom), 4.209
C-N: COC[NH] + COOC[C]=O, 4.319
C-N: [CH2]OC + COOCC([NH])=O, 4.330
N-H: COC[N]C(=O)COOC + [H] (hydrogen atom), 4.812

COCNC(=O)CS(C)(=O)=O

C-S: [CH2]C(=O)NCOC + C[S](=O)=O, 2.970
C-S: COCNC(=O)C[S](=O)=O + [CH3] (methyl radical), 3.267
C-O: C[O] (methoxy radical) + [CH2]NC(=O)CS(C)(=O)=O, 3.546
C-O: [CH3] (methyl radical) + CS(=O)(=O)CC(=O)NC[O], 3.643
C-C: COCN[C]=O + [CH2]S(C)(=O)=O, 3.929
C-H: CO[CH]NC(=O)CS(C)(=O)=O + [H] (hydrogen atom), 4.081
C-H: [CH2]OCNC(=O)CS(C)(=O)=O + [H] (hydrogen atom), 4.210
C-N: [CH2]OC + CS(=O)(=O)CC([NH])=O, 4.271
C-H: COCNC(=O)[CH]S(C)(=O)=O + [H] (hydrogen atom), 4.380
C-N: COC[NH] + CS(=O)(=O)C[C]=O, 4.405
C-H: [CH2]S(=O)(=O)CC(=O)NCOC + [H] (hydrogen atom), 4.559
N-H: COC[N]C(=O)CS(C)(=O)=O + [H] (hydrogen atom), 4.877

COOCC(=O)NCC(C)C

O-O: C[O] (methoxy radical) + CC(C)CNC(=O)C[O], 1.654
C-O: CO[O] + [CH2]C(=O)NCC(C)C, 2.872
C-O: [CH3] (methyl radical) + CC(C)CNC(=O)CO[O], 2.998
C-C: [CH2]NC(=O)COOC + C[CH]C (isopropyl radical), 3.569
C-C: C[CH]CNC(=O)COOC + [CH3] (methyl radical), 3.863
C-H: COOCC(=O)N[CH]C(C)C + [H] (hydrogen atom), 4.100
C-H: COOCC(=O)NC[C](C)C + [H] (hydrogen atom), 4.237
C-N: COOC[C]=O + CC(C)C[NH], 4.308
C-N: COOCC([NH])=O + [CH2]C(C)C, 4.361
C-H: [CH2]C(C)CNC(=O)COOC + [H] (hydrogen atom), 4.405
N-H: COOCC(=O)[N]CC(C)C + [H] (hydrogen atom), 4.772